Reaction enthalpies from bond strengths, computed (isolated molecules, 298.15 K, bond dissociation enthalpies in kcal/mol, ±0.5 kcal/mol)

C1CC2COCNC2C1 + Cl → ClC1OCNC2CCCC21 + [H][H]: ΔH 9.8 kcal/mol
  broken: C-H in C1CC2COCNC2C1 94.6, Cl-H in Cl 103.0
  formed: C-Cl in ClC1OCNC2CCCC21 83.7, H-H in [H][H] 104.1